## Reaction enthalpies from bond strengths, computed (isolated molecules, 298.15 K, bond dissociation enthalpies in kJ/mol, ±2 kJ/mol)

N#CCCCCF + CCl (chloromethane) → C (methane) + N#CC(Cl)CCCF
Broken: H-C in N#CCCCCF 388.4, C-Cl in CCl (chloromethane) 349.7
Formed: H-C in C (methane) 438.0, C-Cl in N#CC(Cl)CCCF 298.6
ΔH = 738.1 - 736.6 = 1.5 kJ/mol